Computed positions (pm), relaxed molecules. Atoms in the order of the SMILES, hydrogens last

C1: at (-223.0, 341.5, 107.8)
P2: at (-207.9, 167.0, 163.2)
C3: at (-346.1, 93.8, 66.8)
C4: at (-69.0, 115.4, 58.9)
C5: at (70.8, 117.5, 116.1)
C6: at (3.6, -13.8, 92.1)
C7: at (43.9, -103.8, -18.4)
C8: at (159.4, -98.8, -85.2)
C9: at (196.1, -192.5, -196.1)
C10: at (303.5, -290.9, -151.0)
O11: at (258.4, -373.9, -45.7)
H12: at (-312.6, 386.2, 151.0)
H13: at (-228.7, 349.0, -0.9)
H14: at (-136.8, 398.2, 142.7)
H15: at (-343.5, -14.7, 76.5)
H16: at (-441.1, 129.0, 106.8)
H17: at (-340.1, 120.3, -38.9)
H18: at (-75.8, 137.4, -47.3)
H19: at (82.1, 149.5, 218.7)
H20: at (150.6, 147.2, 49.8)
H21: at (-33.7, -64.1, 180.7)
H22: at (-29.6, -178.2, -47.8)
H23: at (234.7, -26.2, -55.9)
H24: at (108.2, -248.4, -228.4)
H25: at (234.0, -136.6, -281.9)
H26: at (393.6, -236.2, -121.2)
H27: at (330.3, -357.6, -232.7)
H28: at (218.6, -316.7, 20.7)

Bonds of each atom but hydrogen, with their lengths:
C1: P2 183.7, H12 109.1, H13 109.1, H14 108.9
P2: C1 183.7, C3 183.7, C4 181.2
C3: P2 183.7, H15 109.0, H16 108.9, H17 109.1
C4: P2 181.2, C5 151.1, C6 151.9, H18 108.7
C5: C4 151.1, C6 149.4, H19 108.1, H20 107.9
C6: C4 151.9, C5 149.4, C7 148.1, H21 108.5
C7: C6 148.1, C8 133.5, H22 108.6
C8: C7 133.5, C9 149.8, H23 108.6
C9: C8 149.8, C10 152.5, H24 109.1, H25 109.2
C10: C9 152.5, O11 141.5, H26 109.5, H27 108.8
O11: C10 141.5, H28 96.3

Double bond: C7=C8

SMILES: CP(C)[C@H]1C[C@@H]1/C=C/CCO

---

C1: at (-285.6, -198.2, -125.7)
C2: at (-156.3, -169.5, -139.2)
C3: at (-86.9, -58.9, -64.9)
C4: at (25.7, -114.2, 23.0)
C5: at (96.8, -5.4, 105.4)
C6: at (2.6, 57.8, 203.9)
C7: at (-26.7, 187.7, 208.7)
B8: at (219.8, -67.0, 182.9)
O9: at (195.1, -172.0, 267.1)
O10: at (343.4, -13.0, 162.5)
C11: at (-28.0, 37.0, -166.2)
O12: at (63.2, 10.2, -240.5)
O13: at (-89.6, 156.0, -164.9)
C14: at (-39.0, 249.8, -260.6)
H15: at (-349.3, -140.7, -59.7)
H16: at (-330.8, -279.7, -180.2)
H17: at (-94.1, -227.6, -206.3)
H18: at (-159.0, -4.5, -4.1)
H19: at (97.4, -165.1, -41.7)
H20: at (-16.5, -189.2, 90.2)
H21: at (134.5, 72.0, 38.1)
H22: at (-42.8, -9.6, 276.0)
H23: at (-94.4, 227.4, 283.1)
H24: at (16.4, 257.5, 138.1)
H25: at (271.4, -206.6, 313.4)
H26: at (414.7, -53.7, 212.1)
H27: at (-99.4, 339.0, -248.6)
H28: at (-48.5, 209.9, -361.2)
H29: at (65.7, 271.1, -240.6)

Bonds of each atom but hydrogen, with their lengths:
C1: C2 133.1, H15 108.3, H16 108.0
C2: C1 133.1, C3 150.2, H17 108.4
C3: C2 150.2, C4 153.2, C11 151.4, H18 108.9
C4: C3 153.2, C5 153.9, H19 109.2, H20 109.2
C5: C4 153.9, C6 150.2, B8 157.9, H21 109.3
C6: C5 150.2, C7 133.2, H22 108.6
C7: C6 133.2, H23 108.1, H24 108.2
B8: C5 157.9, O9 136.8, O10 136.4
O9: B8 136.8, H25 95.7
O10: B8 136.4, H26 95.9
C11: C3 151.4, O12 120.6, O13 134.0
O12: C11 120.6
O13: C11 134.0, C14 143.2
C14: O13 143.2, H27 108.4, H28 108.6, H29 108.7

Double bonds: C1=C2, C6=C7, C11=O12

SMILES: C=C[C@@H](C[C@@H](C=C)B(O)O)C(=O)OC

---

C1: at (-162.1, 3.6, 123.8)
C2: at (-93.2, 76.5, 36.9)
C3: at (-7.6, 20.3, -73.4)
N4: at (-6.3, -122.8, -79.8)
C5: at (40.3, -208.5, -8.4)
O6: at (79.1, -301.3, 50.4)
C7: at (135.2, 73.0, -62.8)
F8: at (209.3, 33.4, -166.1)
F9: at (195.0, 30.5, 48.6)
F10: at (135.5, 206.5, -61.4)
H11: at (-222.2, 51.4, 199.6)
H12: at (-161.7, -104.4, 121.4)
H13: at (-96.7, 184.6, 40.6)
H14: at (-44.6, 57.2, -169.3)

Bonds of each atom but hydrogen, with their lengths:
C1: C2 132.7, H11 107.9, H12 108.0
C2: C1 132.7, C3 150.5, H13 108.2
C3: C2 150.5, N4 143.2, C7 152.6, H14 109.2
N4: C3 143.2, C5 120.9
C5: N4 120.9, O6 116.5
O6: C5 116.5
C7: C3 152.6, F8 133.2, F9 133.4, F10 133.5
F8: C7 133.2
F9: C7 133.4
F10: C7 133.5

Double bonds: C1=C2, N4=C5, C5=O6

SMILES: C=C[C@H](N=C=O)C(F)(F)F

---

C1: at (-12.2, -320.4, -100.1)
C2: at (59.9, -223.9, -93.9)
C3: at (144.3, -104.6, -88.3)
C4: at (84.3, 13.0, -166.2)
C5: at (-51.9, 52.6, -111.4)
Br6: at (-125.1, 195.7, -225.4)
C7: at (-51.0, 94.7, 30.9)
C8: at (-127.0, 42.4, 131.9)
C9: at (-98.6, 100.5, 258.4)
C10: at (-1.2, 195.8, 250.8)
S11: at (56.2, 215.7, 90.6)
H12: at (-74.1, -406.4, -105.3)
H13: at (242.4, -128.2, -129.5)
H14: at (159.0, -76.2, 16.0)
H15: at (73.8, -13.5, -271.3)
H16: at (152.1, 98.3, -160.1)
H17: at (-122.5, -29.1, -123.0)
H18: at (-200.1, -35.3, 115.2)
H19: at (-147.9, 73.0, 350.3)
H20: at (39.6, 255.9, 330.2)

Bonds of each atom but hydrogen, with their lengths:
C1: C2 120.6, H12 106.1
C2: C1 120.6, C3 146.2
C3: C2 146.2, C4 153.3, H13 109.0, H14 109.1
C4: C3 153.3, C5 152.1, H15 108.9, H16 109.1
C5: C4 152.1, Br6 197.1, C7 148.4, H17 108.6
Br6: C5 197.1
C7: C5 148.4, C8 136.8, S11 172.3
C8: C7 136.8, C9 142.1, H18 108.0
C9: C8 142.1, C10 136.5, H19 107.9
C10: C9 136.5, S11 171.3, H20 107.6
S11: C7 172.3, C10 171.3

Triple bond: C1#C2
Aromatic bonds: C7:C8, C7:S11, C8:C9, C9:C10, C10:S11

SMILES: C#CCC[C@H](Br)c1cccs1